## Isomers, calculated (gas phase, 298.15 K, from a machine-learned potential, ±0.3 kcal/mol)

### C12H24NOP

isomer: ΔH relative to the lowest isomer listed (kcal/mol)
CN[C@]1(C)CC[C@H]2[C@H](O1)[C@@H](C)[C@H]2P(C)C: 0.0
CN[C@]1(C)CC[C@H]2[C@H](O1)[C@@H](C)[C@@H]2P(C)C: 0.0
CN[C@]1(C)CC[C@@H]2[C@@H](O1)[C@H](C)[C@@H]2P(C)C: 1.2
CN[C@]1(C)CC[C@H]2[C@H](O1)[C@H](C)[C@@H]2P(C)C: 1.3

### C5H5ClN10O3S

NC(=O)n1cnc(S(=O)(=O)N/C(Cl)=N\c2nnn[nH]2)n1: 0.0
NC(=O)n1cnc(S(=O)(=O)N/C(Cl)=N/c2nnn[nH]2)n1: 0.8

### C12H21NO5S

CO[C@H]1CCC[C@H]2CO[C@@H]3O[C@@H](S(C)(=O)=O)N[C@@H]3[C@@H]21: 0.0
CO[C@H]1CCC[C@@H]2CO[C@H]3O[C@H](S(C)(=O)=O)N[C@H]3[C@H]21: 0.1
CO[C@H]1CCC[C@H]2CO[C@@H]3O[C@H](S(C)(=O)=O)N[C@@H]3[C@H]21: 1.2
CO[C@H]1CCC[C@H]2CO[C@H]3O[C@@H](S(C)(=O)=O)N[C@H]3[C@H]21: 4.0

### C7H10BrNO

CC(C)c1cc(Br)oc1N: 0.0
CC#CC/C(=N\CBr)OC: 35.7